# Enthalpies of homolysis of OCc1cccc(S)n1 (calculated, gas phase, 298.15 K, ±2 kJ/mol)

bond	radicals formed	enthalpy of homolysis (kJ/mol)
C-H	O[CH]c1cccc(S)n1 + [H]	332
C-O	[OH] + [CH2]c1cccc(S)n1	351
S-H	OCc1cccc([S])n1 + [H]	357
C-S	OCc1ccc[c]n1 + [SH]	358
C-C	[CH2]O + Sc1ccc[c]n1	409
O-H	[O]Cc1cccc(S)n1 + [H]	444
C-H	OCc1c[c]cc(S)n1 + [H]	471
C-H	OCc1[c]ccc(S)n1 + [H]	478
C-H	OCc1cc[c]c(S)n1 + [H]	479